**Dissociation curves, calculated (gas phase, molecules kept rigid in the shapes that they have in contact, zero with the same shapes far apart, ±0.4 kJ/mol)**

CN(C)C (trimethylamine) and O=c1cccc[nH]1 (2-pyridone), N···H:

| distance (Å) | energy (kJ/mol) |
| --- | --- |
| 1.45 | -20 |
| 1.65 | -46 |
| 1.85 | -52 |
| 2.05 | -49 |
| 2.25 | -43 |
| 2.55 | -32 |
| 2.85 | -23 |
| 3.35 | -13 |
| 3.85 | -8 |
| 4.85 | -3 |
| 5.85 | -1 |
| 7.85 | 0 |

CNC(C)=O (N-methylacetamide) and C[N+](=O)[O-] (nitromethane), O···C:

| distance (Å) | energy (kJ/mol) |
| --- | --- |
| 2.68 | -15 |
| 2.88 | -32 |
| 3.08 | -35 |
| 3.28 | -33 |
| 3.48 | -29 |
| 3.78 | -23 |
| 4.08 | -17 |
| 4.58 | -11 |
| 5.08 | -7 |
| 6.08 | -4 |
| 7.08 | -2 |
| 9.08 | -1 |

C=COC(C)=O (vinyl acetate) and CCO (ethanol), O···H:

| distance (Å) | energy (kJ/mol) |
| --- | --- |
| 1.54 | -10 |
| 1.74 | -24 |
| 1.94 | -28 |
| 2.14 | -26 |
| 2.34 | -23 |
| 2.64 | -17 |
| 2.94 | -13 |
| 3.44 | -8 |
| 3.94 | -5 |
| 4.94 | -2 |
| 5.94 | -1 |
| 7.94 | 0 |

CBOC(C)=O and C#C (acetylene), B···C:

| distance (Å) | energy (kJ/mol) |
| --- | --- |
| 2.71 | -11 |
| 2.91 | -16 |
| 3.11 | -17 |
| 3.31 | -16 |
| 3.51 | -15 |
| 3.81 | -12 |
| 4.11 | -9 |
| 4.61 | -5 |
| 5.11 | -3 |
| 6.11 | -1 |
| 7.11 | -1 |
| 9.11 | 0 |

C/N=C/CCF and CO (methanol), N···H:

| distance (Å) | energy (kJ/mol) |
| --- | --- |
| 1.52 | -15 |
| 1.72 | -33 |
| 1.92 | -37 |
| 2.12 | -35 |
| 2.32 | -31 |
| 2.62 | -24 |
| 2.92 | -17 |
| 3.42 | -10 |
| 3.92 | -6 |
| 4.92 | -2 |
| 5.92 | -1 |
| 7.92 | 0 |

[NH4+] (ammonium) and BrBr (bromine), H···Br:

| distance (Å) | energy (kJ/mol) |
| --- | --- |
| 2.02 | -21 |
| 2.22 | -36 |
| 2.42 | -39 |
| 2.62 | -37 |
| 2.82 | -33 |
| 3.12 | -27 |
| 3.42 | -21 |
| 3.92 | -14 |
| 4.42 | -10 |
| 5.42 | -5 |
| 6.42 | -2 |
| 8.42 | -1 |